## Hydrolysis of the C(=O)-N bond with O by substituent, calculated (gas phase, 298.15 K, ±0.03 eV)

{"substituent": "fluoro", "molecule": "CC(C)C(F)NC(=O)c1ccccc1", "product": "CC(C)C(N)F + O=C(O)c1ccccc1", "reaction_enthalpy_ev": 0.028}
{"substituent": "chloro", "molecule": "CC(C)C(Cl)NC(=O)c1ccccc1", "product": "CC(C)C(N)Cl + O=C(O)c1ccccc1", "reaction_enthalpy_ev": 0.060}
{"substituent": "methoxy", "molecule": "COC(NC(=O)c1ccccc1)C(C)C", "product": "COC(N)C(C)C + O=C(O)c1ccccc1", "reaction_enthalpy_ev": 0.202}
{"substituent": "hydroxymethyl", "molecule": "CC(C)C(CO)NC(=O)c1ccccc1", "product": "CC(C)C(N)CO + O=C(O)c1ccccc1", "reaction_enthalpy_ev": 0.240}
{"substituent": "methyl", "molecule": "CC(C)C(C)NC(=O)c1ccccc1", "product": "CC(C)C(C)N + O=C(O)c1ccccc1", "reaction_enthalpy_ev": 0.254}
{"substituent": "amino", "molecule": "CC(C)C(N)NC(=O)c1ccccc1", "product": "CC(C)C(N)N + O=C(O)c1ccccc1", "reaction_enthalpy_ev": 0.259}
{"substituent": "dimethylamino", "molecule": "CC(C)C(NC(=O)c1ccccc1)N(C)C", "product": "CC(C)C(N)N(C)C + O=C(O)c1ccccc1", "reaction_enthalpy_ev": 0.269}
{"substituent": "H", "molecule": "CC(C)CNC(=O)c1ccccc1", "product": "CC(C)CN + O=C(O)c1ccccc1", "reaction_enthalpy_ev": 0.273}